Calculated positions (Å), relaxed molecules. Atoms in no particular order

atom x y z
F1 4.995 -0.378 -2.020
F2 5.055 1.263 -0.631
H3 -4.093 0.613 0.064
H4 -2.886 -1.023 2.405
C5 0.644 0.928 -0.778
H6 3.561 -1.570 -0.357
C7 2.948 0.343 -1.113
F8 4.285 1.568 -2.616
C9 -3.650 -0.494 1.855
C10 1.905 1.248 -1.265
C11 -0.900 -0.663 0.460
H12 -5.164 -0.792 3.299
C13 4.322 0.699 -1.601
H14 -0.161 1.640 -0.891
C15 1.489 -1.178 0.033
C16 -2.099 0.031 -0.051
H17 -2.002 0.536 -1.002
C18 0.428 -0.285 -0.125
H19 2.076 2.191 -1.763
H20 -5.666 0.137 1.784
C21 -4.893 -0.376 2.341
C22 -3.296 0.074 0.568
C23 2.744 -0.873 -0.466
H24 1.306 -2.108 0.551
O25 -0.949 -1.531 1.316

Bonds of each atom but hydrogen, with their lengths:
F1: C13 1.337
F2: C13 1.340
C5: C10 1.389, H14 1.081, C18 1.394
C7: C10 1.389, C13 1.501, C23 1.392
F8: C13 1.337
C9: H4 1.080, C21 1.340, C22 1.451
C10: C5 1.389, C7 1.389, H19 1.080
C11: C16 1.477, C18 1.500, O25 1.220
C13: F1 1.337, F2 1.340, C7 1.501, F8 1.337
C15: C18 1.396, C23 1.385, H24 1.080
C16: C11 1.477, H17 1.081, C22 1.348
C18: C5 1.394, C11 1.500, C15 1.396
C21: C9 1.340, H12 1.079, H20 1.082
C22: H3 1.086, C9 1.451, C16 1.348
C23: H6 1.079, C7 1.392, C15 1.385
O25: C11 1.220

Double bonds: C9=C21, C11=O25, C16=C22
Aromatic bonds: C5:C10, C5:C18, C7:C10, C7:C23, C15:C18, C15:C23

C22=C16 Z: C9 and C11 on the same side

SMILES: C=C/C=C\C(=O)c1ccc(C(F)(F)F)cc1

Atoms in the order of the SMILES: C21, C9, C22, C16, C11, O25, C18, C15, C23, C7, C13, F8, F2, F1, C10, C5

atom x y z
H1 -2.436 3.937 -0.038
H2 -1.897 2.699 1.186
N3 0.257 -0.893 -1.158
H4 -0.099 -4.549 0.777
H5 -0.189 -3.565 -0.705
C6 2.266 -2.674 0.534
H7 -1.430 -3.412 0.554
N8 -0.123 0.335 -1.551
C9 -0.434 1.165 -0.529
H10 2.235 -2.739 -0.554
H11 -0.153 0.546 -2.532
C12 -1.662 3.264 0.297
C13 -0.371 -3.576 0.368
C14 -0.241 0.421 0.618
H15 2.975 -1.903 0.828
H16 -0.035 4.599 -0.415
P17 0.609 -2.278 1.224
H18 -0.388 0.735 1.637
C19 0.190 -0.850 0.175
H20 2.604 -3.624 0.948
H21 0.494 3.349 0.807
H22 -1.082 2.800 -1.785
C23 -0.853 2.556 -0.756
C24 -0.235 3.657 0.072

Bonds of each atom but hydrogen, with their lengths:
N3: N8 1.344, C19 1.335
C6: H10 1.090, H15 1.088, P17 1.838, H20 1.090
N8: N3 1.344, C9 1.353, H11 1.004
C9: N8 1.353, C14 1.381, C23 1.470
C12: H1 1.079, H2 1.079, C23 1.505, C24 1.497
C13: H4 1.090, H5 1.088, H7 1.088, P17 1.838
C14: C9 1.381, H18 1.076, C19 1.413
P17: C6 1.838, C13 1.838, C19 1.821
C19: N3 1.335, C14 1.413, P17 1.821
C23: C9 1.470, C12 1.505, H22 1.082, C24 1.510
C24: C12 1.497, H16 1.079, H21 1.080, C23 1.510

Aromatic bonds: N3:N8, N3:C19, N8:C9, C9:C14, C14:C19

SMILES: CP(C)c1cc(C2CC2)[nH]n1

Atoms in the order of the SMILES: C6, P17, C13, C19, C14, C9, C23, C24, C12, N8, N3

atom x y z
S1 -2.411 -0.781 1.927
H2 3.424 0.197 -1.599
O3 -3.673 -1.437 2.349
C4 -1.810 -1.807 0.536
H5 1.073 2.215 0.566
H6 1.750 2.747 -0.979
C7 1.774 1.958 -0.227
H8 2.396 -0.613 0.740
H9 -3.586 0.323 0.182
C10 1.435 0.605 -0.849
H11 0.425 0.648 -1.260
H12 -1.551 -2.775 0.974
H13 -3.259 1.386 1.580
H14 2.394 1.064 -2.739
H15 2.776 1.937 0.205
O16 -0.743 -1.221 -0.148
C17 0.462 -1.276 0.513
H18 -1.943 1.009 0.431
C19 -2.844 0.633 0.915
H20 2.148 -0.666 -2.460
H21 0.533 -2.037 1.281
H22 -2.648 -1.921 -0.149
C23 1.470 -0.470 0.195
C24 2.405 0.278 -1.983

Bonds of each atom but hydrogen, with their lengths:
S1: O3 1.484, C4 1.830, C19 1.792
O3: S1 1.484
C4: S1 1.830, H12 1.094, O16 1.396, H22 1.088
C7: H5 1.089, H6 1.090, C10 1.527, H15 1.091
C10: C7 1.527, H11 1.091, C23 1.499, C24 1.528
O16: C4 1.396, C17 1.375
C17: O16 1.375, H21 1.084, C23 1.329
C19: S1 1.792, H9 1.088, H13 1.087, H18 1.090
C23: H8 1.084, C10 1.499, C17 1.329
C24: H2 1.092, C10 1.528, H14 1.091, H20 1.088

Double bonds: S1=O3, C17=C23

C23=C17 Z: C10 and O16 on the same side

SMILES: CC(C)/C=C\OC[S@@](C)=O

Atoms in the order of the SMILES: C7, C10, C24, C23, C17, O16, C4, S1, C19, O3

atom x y z
C1 -0.761 -0.393 1.951
O2 0.128 1.637 -2.319
O3 -0.254 -0.578 -2.377
H4 -0.822 -1.417 -0.007
H5 -0.645 0.648 2.277
C6 0.269 1.596 -3.743
H7 -0.125 1.570 0.135
O8 0.057 -1.984 3.529
C9 0.347 -1.197 2.648
H10 2.355 -1.477 2.655
H11 0.474 2.616 -4.045
N12 1.611 -0.934 2.256
C13 -0.145 0.449 -1.756
H14 1.089 0.939 -4.022
H15 -0.647 1.235 -4.201
C16 -0.631 -0.459 0.462
C17 -0.287 0.588 -0.289
H18 1.782 -0.412 1.417
O19 -1.999 -0.900 2.359
H20 -1.794 -1.526 3.071

Bonds of each atom but hydrogen, with their lengths:
C1: H5 1.097, C9 1.536, C16 1.496, O19 1.399
O2: C6 1.432, C13 1.343
O3: C13 1.205
C6: O2 1.432, H11 1.083, H14 1.087, H15 1.086
O8: C9 1.216
C9: C1 1.536, O8 1.216, N12 1.349
N12: C9 1.349, H10 1.004, H18 1.003
C13: O2 1.343, O3 1.205, C17 1.480
C16: C1 1.496, H4 1.084, C17 1.334
C17: H7 1.082, C13 1.480, C16 1.334
O19: C1 1.399, H20 0.970

Double bonds: O3=C13, O8=C9, C16=C17

C1 [C@@H]: H5, O19, C9 clockwise seen from C16
C17=C16 E: C13 and C1 on opposite sides

SMILES: COC(=O)/C=C/[C@@H](O)C(N)=O

Atoms in the order of the SMILES: C6, O2, C13, O3, C17, C16, C1, O19, C9, N12, O8

atom x y z
O1 1.383 -1.185 2.537
O2 -2.264 -0.074 0.869
C3 -2.798 1.579 -0.788
H4 -2.328 2.455 -1.230
N5 0.371 0.629 0.945
O6 1.347 0.672 -1.753
O7 2.000 -2.587 0.915
C8 -1.888 0.848 0.162
H9 -0.210 -1.224 0.079
N10 -0.607 1.302 0.204
H11 1.875 0.665 -2.556
O12 2.313 -1.457 -1.549
H13 -3.091 0.893 -1.581
C14 0.707 -0.659 0.315
H15 -0.250 1.923 -0.498
C16 1.436 -1.571 1.259
H17 -0.045 0.447 1.852
B18 1.514 -0.486 -1.055
H19 -3.695 1.878 -0.255
H20 2.382 -2.192 -0.923
H21 1.852 -1.858 3.049

Bonds of each atom but hydrogen, with their lengths:
O1: C16 1.336, H21 0.967
O2: C8 1.221
C3: H4 1.088, C8 1.505, H13 1.089, H19 1.085
N5: N10 1.399, C14 1.473, H17 1.014
O6: H11 0.961, B18 1.362
O7: C16 1.212
C8: O2 1.221, C3 1.505, N10 1.360
N10: N5 1.399, C8 1.360, H15 1.003
O12: B18 1.351, H20 0.968
C14: N5 1.473, H9 1.103, C16 1.501, B18 1.599
C16: O1 1.336, O7 1.212, C14 1.501
B18: O6 1.362, O12 1.351, C14 1.599

Double bonds: O2=C8, O7=C16

C14 [C@@H]: H9, B18, C16 clockwise seen from N5

SMILES: CC(=O)NN[C@@H](B(O)O)C(=O)O

Atoms in the order of the SMILES: C3, C8, O2, N10, N5, C14, B18, O12, O6, C16, O7, O1

atom x y z
H1 0.552 -0.739 -1.663
H2 -0.331 -2.520 -0.170
H3 -1.880 -0.722 -1.024
H4 2.663 0.168 -1.411
C5 -1.212 0.084 -0.712
O6 0.885 -1.763 1.245
H7 -1.269 0.842 -1.498
H8 2.757 -0.531 0.229
O9 1.057 0.594 -0.179
C10 0.225 -0.434 -0.658
C11 0.273 -1.675 0.212
O12 -3.100 0.791 0.799
C13 2.441 0.332 -0.353
H14 -0.013 1.157 1.343
H15 -3.331 1.232 1.620
B16 -1.749 0.731 0.633
H17 2.971 1.215 -0.010
O18 -0.940 1.239 1.597

Bonds of each atom but hydrogen, with their lengths:
C5: H3 1.092, H7 1.093, C10 1.528, B16 1.586
O6: C11 1.204
O9: C10 1.407, C13 1.419
C10: H1 1.100, C5 1.528, O9 1.407, C11 1.516
C11: H2 1.107, O6 1.204, C10 1.516
O12: H15 0.960, B16 1.362
C13: H4 1.093, H8 1.088, O9 1.419, H17 1.085
B16: C5 1.586, O12 1.362, O18 1.357
O18: H14 0.965, B16 1.357

Double bond: O6=C11

C10 [C@@H]: H1, C11, C5 clockwise seen from O9

SMILES: CO[C@@H](C=O)CB(O)O

Atoms in the order of the SMILES: C13, O9, C10, C11, O6, C5, B16, O12, O18